**Calculated conformers of COC[C@](C)(COCCC(=O)[C@H]1CC[C@H]2CCC[C@H]21)C1COC1 (gas phase, atoms numbered as in the SMILES, hydrogens last, ±0.1 kcal/mol)**

conformer	shape	energy above the lowest (kcal/mol)
1	C1-O2-C3-C4 175°; O2-C3-C4-C5 -63°; C3-C4-C6-O7 58°; C4-C6-O7-C8 -176°; C6-O7-C8-C9 167°	0.00
2	C1-O2-C3-C4 -179°; O2-C3-C4-C5 179°; C3-C4-C6-O7 61°; C4-C6-O7-C8 180°; C6-O7-C8-C9 -175°	0.07
3	C1-O2-C3-C4 -179°; O2-C3-C4-C5 -39°; C3-C4-C6-O7 66°; C4-C6-O7-C8 -171°; C6-O7-C8-C9 173°	0.50
4	C1-O2-C3-C4 178°; O2-C3-C4-C5 -176°; C3-C4-C6-O7 177°; C4-C6-O7-C8 161°; C6-O7-C8-C9 -72°	1.42
5	C1-O2-C3-C4 166°; O2-C3-C4-C5 54°; C3-C4-C6-O7 -63°; C4-C6-O7-C8 155°; C6-O7-C8-C9 -172°	2.88